## Reaction enthalpies from bond strengths, computed (isolated molecules, 298.15 K, bond dissociation enthalpies in kcal/mol, from a machine-learned potential, ±0.5 kcal/mol)

C=CC=CC(=C)C + chlorine (ClCl) → C=CC=CCl + C=C(C)Cl
Broken: C-C in C=CC=CC(=C)C 115.1, Cl-Cl in chlorine (ClCl) 57.8
Formed: C-Cl in C=CC=CCl 95.9, C-Cl in C=C(C)Cl 94.0
ΔH = 172.9 - 189.9 = -17.0 kcal/mol

N#CCCCCC(=O)O + hydrogen fluoride (F) → N#CCF + CCCC(=O)O
Broken: C-C in N#CCCCCC(=O)O 83.2, F-H in hydrogen fluoride (F) 136.3
Formed: C-F in N#CCF 98.7, C-H in CCCC(=O)O 101.6
ΔH = 219.5 - 200.3 = 19.2 kcal/mol

BrN1CCOCC1 + hydrogen chloride (Cl) → ClN1CCOCC1 + hydrogen bromide (Br)
Broken: N-Br in BrN1CCOCC1 46.3, Cl-H in hydrogen chloride (Cl) 103.0
Formed: N-Cl in ClN1CCOCC1 58.5, Br-H in hydrogen bromide (Br) 87.2
ΔH = 149.3 - 145.7 = 3.6 kcal/mol

C#CC1COC(OC)C1 + chloromethane (CCl) → dimethyl ether (COC) + C#CC1COC(Cl)C1
Broken: O-C in C#CC1COC(OC)C1 89.9, C-Cl in chloromethane (CCl) 83.6
Formed: O-C in dimethyl ether (COC) 83.5, C-Cl in C#CC1COC(Cl)C1 83.3
ΔH = 173.5 - 166.8 = 6.7 kcal/mol

CC(CO)OO + methane (C) → COCC(C)OO + hydrogen ([H][H])
Broken: O-H in CC(CO)OO 105.8, C-H in methane (C) 104.7
Formed: O-C in COCC(C)OO 84.0, H-H in hydrogen ([H][H]) 104.1
ΔH = 210.5 - 188.1 = 22.4 kcal/mol

CC(Cl)CC1CC1 + hydrogen chloride (Cl) → chlorine (ClCl) + CCCC1CC1
Broken: Cl-C in CC(Cl)CC1CC1 85.8, Cl-H in hydrogen chloride (Cl) 103.0
Formed: Cl-Cl in chlorine (ClCl) 57.8, C-H in CCCC1CC1 98.7
ΔH = 188.8 - 156.5 = 32.3 kcal/mol

CC(=O)OCOC(C)=O + water (O) → CC(=O)OCOC(=O)CO + hydrogen ([H][H])
Broken: C-H in CC(=O)OCOC(C)=O 98.5, O-H in water (O) 118.6
Formed: C-O in CC(=O)OCOC(=O)CO 90.5, H-H in hydrogen ([H][H]) 104.1
ΔH = 217.1 - 194.6 = 22.5 kcal/mol

CN=CC=CCF + hydrogen sulfide (S) → FCS + C=CC=NC
Broken: C-C in CN=CC=CCF 102.7, S-H in hydrogen sulfide (S) 90.9
Formed: C-S in FCS 75.8, C-H in C=CC=NC 111.7
ΔH = 193.6 - 187.5 = 6.1 kcal/mol